Proton affinities, calculated (isolated molecules, 298.15 K, machine-learned potential, ±1.8 kJ/mol)

**NCBCCF**

ion formed	atom	proton affinity (kJ/mol)
[NH3+]CBCCF	N	940

**CON=CC=C[SiH3]**

ion formed	atom	proton affinity (kJ/mol)
CO[NH+]=CC=C[SiH3]	N	874
C[OH+]N=CC=C[SiH3]	O	781